Computed isomers (gas phase, 298.15 K):

**C10H14 (±0.8 kJ/mol)**

| isomer | relative enthalpy (kJ/mol) |
| --- | --- |
| C=C/C=C/C=C/C=C/CC | 0.0 |
| C=C/C=C/C=C/C=C\CC | 5.1 |
| C=C/C=C/C=C\C=C\CC | 6.0 |
| C=C/C=C/C=C\C=C/CC | 11.9 |

**C4H11O4P (±1.7 kJ/mol)**

| isomer | relative enthalpy (kJ/mol) |
| --- | --- |
| CC[C@H](C)OP(=O)(O)O | 0.0 |
| CCCCOP(=O)(O)O | 19.5 |
| CC[C@H](O)CP(=O)(O)O | 64.3 |

**C9H16O2 (±0.9 kJ/mol)**

| isomer | relative enthalpy (kJ/mol) |
| --- | --- |
| CC(C)(C)/C=C/CCC(=O)O | 0.0 |
| CC(C)(C)/C=C\CCC(=O)O | 17.5 |

**C15H22N4O4 (±1.4 kJ/mol)**

| isomer | relative enthalpy (kJ/mol) |
| --- | --- |
| CNc1cn(C(=O)[C@H]2CCOC2)c(N)c1N(C[C@H]1CO1)C(C)=O | 0.0 |
| CNc1cn(C(=O)[C@H]2CCOC2)c(N)c1N(C[C@@H]1CO1)C(C)=O | 8.7 |

**C6H13NOSi (±0.8 kJ/mol)**

| isomer | relative enthalpy (kJ/mol) |
| --- | --- |
| CC(=O)CN(C)/C=C/[SiH3] | 0.0 |
| CC(=O)CN(C)/C=C\[SiH3] | 13.3 |

**C11H15FSi (±1 kJ/mol)**

| isomer | relative enthalpy (kJ/mol) |
| --- | --- |
| C[Si](C)(C)/C=C/c1cccc(F)c1 | 0.0 |
| C[Si](C)(C)/C=C\c1cccc(F)c1 | 14.2 |

**C11H11N (±0.9 kJ/mol)**

| isomer | relative enthalpy (kJ/mol) |
| --- | --- |
| C#C/C=N\Cc1ccc(C)cc1 | 0.0 |
| C#C/C=N/Cc1ccc(C)cc1 | 0.5 |

**C10H12 (±0.8 kJ/mol)**

| isomer | relative enthalpy (kJ/mol) |
| --- | --- |
| C#CC[C@H]1CC[C@H](C#C)C1 | 0.0 |
| C#CC[C@H]1CC[C@@H](C#C)C1 | 2.7 |